# Molecules in contact, computed (gas phase, best geometry found, against the relaxed molecules far apart, from a machine-learned potential, ±0.1 kcal/mol)

| pair | interaction energy (kcal/mol) | closest contact |
| --- | --- | --- |
| OCC#CBr with dimethyl ether (COC) | -8.3 | H···O 1.84 Å |
| acetic acid (CC(=O)O) with acetone (CC(C)=O) | -9.6 | H···O 1.78 Å |
| ethylene glycol (OCCO) with hydrogen ([H][H]) | -1.0 | O···H 2.53 Å |

17
OCC#CBr and COC, interaction energy -8.3 kcal/mol
O 1.97 0.53 -0.92
C 1.98 1.29 0.26
C 1.26 0.64 1.37
C 0.64 0.10 2.25
Br -0.28 -0.71 3.56
H 1.05 0.30 -1.12
H 3.02 1.43 0.54
H 1.54 2.29 0.10
C -0.67 -1.67 -0.73
O -0.67 -0.34 -1.20
C -1.76 0.40 -0.67
H 0.21 -2.16 -1.13
H -0.62 -1.69 0.36
H -1.57 -2.20 -1.06
H -1.71 1.40 -1.08
H -1.69 0.45 0.42
H -2.71 -0.07 -0.95

18
CC(=O)O and CC(C)=O, interaction energy -9.6 kcal/mol
C 3.12 0.70 2.14
C 1.86 0.37 1.40
O 0.75 0.35 1.90
O 2.09 0.09 0.12
H 2.91 0.76 3.20
H 3.88 -0.05 1.94
H 3.49 1.66 1.79
H 1.24 -0.11 -0.33
C -2.25 -1.02 -2.28
C -1.31 -0.44 -1.27
C -1.92 0.30 -0.11
O -0.11 -0.58 -1.39
H -1.70 -1.41 -3.13
H -2.83 -1.83 -1.82
H -2.97 -0.27 -2.61
H -2.28 1.26 -0.48
H -1.19 0.45 0.67
H -2.79 -0.24 0.27

12
OCCO and [H][H], interaction energy -1.0 kcal/mol
O -1.06 1.51 1.03
C 0.22 0.89 0.90
C 0.22 0.21 -0.44
O -0.79 -0.77 -0.52
H -1.19 1.76 1.95
H 0.36 0.14 1.69
H 1.02 1.63 0.96
H 1.17 -0.29 -0.61
H 0.09 0.97 -1.22
H -1.60 -0.34 -0.24
H 0.50 -2.66 -1.60
H 1.06 -3.06 -1.89